Electron affinities of radicals, calculated (isolated molecules, 298.15 K, ±1.9 kJ/mol)

radical,anion,electron affinity (kJ/mol)
COC(C)(C)CC[NH],COC(C)(C)CC[NH-],86
CSC1COC([S])C1,CSC1COC([S-])C1,236